Calculated positions (Å), displacements from the relaxed shape (Å), forces (meV/Å, ±9) and work on the way back, half of force times distance (meV), distorted molecules. Atoms in the order of the SMILES, hydrogens last

## FC(F)(F)CO[SiH3]

12
positions, displacements, forces, work
F 0.423 -1.997 1.243 -0.007 0.036 0.086 196 151 -1396 58
C -0.235 -1.573 0.139 -0.008 -0.002 0.043 1801 169 -909 27
F 0.584 -1.438 -1.010 -0.072 0.007 -0.108 -32 124 2172 116
F -1.024 -2.553 -0.256 0.101 -0.061 0.011 -1009 155 660 52
C -0.859 -0.225 0.424 0.062 0.030 0.047 -271 -1062 2769 -41
O -0.046 0.802 0.856 -0.039 0.079 0.086 1520 965 -1475 55
Si 0.842 1.803 -0.279 -0.045 0.147 -0.026 701 -7016 -17 531
H -1.624 -0.340 1.187 0.009 0.083 0.005 216 -641 671 24
H -1.484 -0.045 -0.344 -0.020 -0.067 0.187 -1499 1254 -3499 354
H 0.995 2.875 0.436 -0.091 -0.065 0.005 587 4186 2126 157
H 0.028 1.698 -1.414 -0.099 -0.138 0.093 -809 559 -1425 65
H 2.210 1.035 -0.604 0.020 -0.006 -0.052 -1398 1153 325 26

Sum of the work: 1424 meV. Energy above the relaxed shape: 1446 meV

## O=C(O)CC(=O)/C=C\OC(F)(F)F

18
positions, displacements, forces, work
O 1.790 -1.334 0.149 0.052 -0.009 0.020 -4246 -1725 738 95
C 0.599 -1.761 0.324 -0.008 -0.066 0.029 3615 2079 -1200 100
O 0.064 -2.733 -0.430 0.021 -0.048 -0.011 -1187 779 1616 40
C -0.363 -1.177 1.339 -0.013 -0.024 0.016 66 990 -1044 21
C 0.147 0.137 1.983 -0.033 0.041 -0.012 -953 -2548 -5615 3
O 0.444 0.070 3.088 -0.012 -0.012 -0.089 1585 507 6502 302
C 0.366 1.330 1.195 0.015 -0.020 -0.038 44 2076 148 23
C 0.023 1.604 -0.070 -0.032 0.006 -0.028 1152 501 -673 8
O -0.481 0.607 -0.942 0.015 -0.036 -0.077 1498 879 4655 184
C -0.543 0.998 -2.154 0.051 0.018 0.021 -2124 -201 -3614 94
F 0.612 1.261 -2.773 0.019 0.016 -0.066 -484 526 640 22
F -1.117 -0.006 -2.781 0.017 0.033 0.026 23 -996 -1215 32
F -1.430 2.009 -2.308 -0.072 -0.046 0.044 1121 698 -38 57
H 0.709 -3.031 -1.036 -0.012 -0.028 -0.006 1342 -452 -1055 -1
H -1.339 -0.932 0.905 -0.029 0.039 0.061 139 -649 -211 21
H -0.449 -1.914 2.107 0.039 -0.004 0.013 -332 -282 665 2
H 0.828 2.133 1.834 0.063 -0.035 0.030 -596 -693 -1078 23
H 0.311 2.583 -0.574 0.089 0.020 -0.076 -663 -1487 777 74

Sum of the work: 1098 meV. Energy above the relaxed shape: 1088 meV